Geometry (calculated, gas phase, Å, at the energy minimum):

18
C8H10
H 1.2826 -2.0583 -2.6098
H 2.8804 -0.8496 -1.1953
C 1.8213 -0.6312 -1.1201
H -1.7913 1.2702 -0.2264
H -0.2596 -1.0068 1.9342
H -3.7844 1.1429 2.7496
H 1.1023 -0.3931 -3.1251
C -1.6973 0.4922 2.1533
C -2.8081 0.8376 2.4672
C 0.0320 0.3777 0.3374
H -0.0779 -1.0898 -2.0181
C -0.7907 0.9876 -0.5203
H -0.4625 1.2303 -1.5201
H 2.1509 0.1715 0.7663
C -0.3556 0.0690 1.7685
C 1.4075 -0.0227 -0.0007
C 0.9782 -1.0671 -2.2755
H 0.3723 0.5396 2.4347

Structure: C#CCC(=C)/C=C\C